Calculated geometry (gas phase, Å, at the energy minimum)

31
C10H18F2S
S -1.157 -2.084 0.185
C -0.294 -0.836 -0.839
H -0.794 3.027 -0.440
H 2.981 -2.023 -0.868
C -1.595 0.737 2.016
C 2.077 -1.659 -0.376
F -1.373 -1.543 -2.831
C 0.013 0.425 0.007
H -0.820 1.013 2.732
C 1.090 0.134 1.055
H -1.798 3.214 1.002
H 1.739 -2.446 0.301
H 1.382 -0.665 -2.148
H -2.078 0.977 -0.038
H -2.512 1.247 2.313
C -1.240 -0.485 -1.985
H -1.197 -3.022 -0.768
H 1.298 1.052 1.609
H 0.787 -2.308 -1.985
H -2.236 -0.199 -1.660
H -1.770 -0.334 2.102
H 3.115 -0.595 1.191
F -0.727 0.536 -2.729
H 2.788 0.366 -0.242
C -0.954 2.670 0.577
H -0.070 2.919 1.167
H 0.463 1.109 -0.720
H 0.719 -0.595 1.778
C -1.212 1.165 0.600
C 2.368 -0.397 0.421
C 1.008 -1.399 -1.427
SMILES: CC(C)[C@H]1CCCC[C@]1(S)C(F)F

31
C10H18F2S
S 1.559 -0.642 -2.179
H -2.722 1.713 -1.518
H -0.369 3.190 0.052
H 0.768 2.955 -1.279
H 0.089 -2.223 1.894
C 0.621 -0.910 -0.622
C -0.657 1.334 -1.034
H 1.226 1.019 -0.080
C -0.240 0.480 1.350
C 0.748 -0.212 2.280
C -0.265 2.808 -0.965
H 1.749 -2.119 2.456
H 0.367 -0.203 3.302
C 1.525 -1.642 0.382
H -0.400 1.511 1.673
H 1.695 -2.660 0.031
H 2.490 -1.132 0.358
C 0.258 0.504 -0.100
H -1.177 -1.274 -1.812
H -0.480 1.001 -2.060
H -0.905 3.409 -1.611
H -2.408 1.648 0.210
C 1.006 -1.638 1.817
F -1.425 -1.958 0.043
H -1.204 -0.025 1.411
H 1.691 0.343 2.285
H 1.911 -1.920 -2.351
F -0.213 -2.972 -1.448
C -0.595 -1.738 -1.018
C -2.152 1.194 -0.747
H -2.490 0.160 -0.718
SMILES: CC(C)[C@H]1CCCC[C@@]1(S)C(F)F

37
C12H20N4O
C 1.830 -2.705 -0.887
N 3.157 -4.202 -1.432
C -0.725 -0.357 0.541
H 0.670 1.068 3.084
H 3.703 -5.042 -1.386
H -3.687 -0.573 -1.280
H -1.450 2.942 -0.290
H -0.706 1.768 -1.370
C 0.683 1.728 1.019
N 2.353 -3.843 -0.439
H 0.704 -2.435 0.792
C 0.290 -0.858 -0.469
H -2.784 -0.703 1.009
H 2.268 1.482 2.470
H -2.065 -0.396 -1.939
H 1.313 1.568 0.139
H 2.160 -1.592 -2.810
C -2.690 -0.183 -1.069
O 0.522 -0.324 -1.539
H -0.469 -0.796 1.508
H -1.350 1.378 1.573
C -1.360 1.877 -0.504
H 1.527 -0.038 2.005
C -0.716 1.176 0.697
H 1.623 3.582 1.613
H -0.059 3.440 2.121
N 0.920 -2.018 -0.097
H -3.423 1.527 -0.002
C 1.321 1.012 2.208
C 0.639 3.227 1.307
C -2.741 1.319 -0.833
H -3.146 1.829 -1.709
H 0.334 3.807 0.440
C 2.355 -2.420 -2.159
N 3.201 -3.401 -2.476
C -2.121 -0.881 0.158
H -2.079 -1.962 0.008
SMILES: CC(C)[C@H]1CCCC[C@H]1C(=O)Nc1cn[nH]n1

39
C13H23N3
C 0.357 1.500 1.044
H 1.080 3.386 1.810
C -0.094 1.132 2.455
C 0.415 -1.401 -0.431
H 1.344 1.066 0.869
H 2.544 -2.078 3.412
H -2.370 1.641 -2.110
H -0.249 2.559 -1.417
H -1.111 -0.904 0.977
C -0.627 0.962 -0.010
H -0.922 -0.945 -2.805
C 2.832 -1.090 0.554
H 0.874 -0.952 -1.314
C 1.472 -1.427 0.631
C -0.347 1.474 -1.427
H -1.209 1.425 -3.409
N 2.414 -1.796 2.458
C 0.070 -2.857 -0.771
H -1.606 1.376 0.276
H 0.610 1.520 3.192
H -1.070 1.577 2.662
C -1.464 1.098 -2.399
N 1.234 -1.887 1.861
H -0.170 0.057 2.604
H -2.892 -0.326 -0.558
H 1.005 3.346 0.055
H -0.465 -3.320 0.058
H 0.610 1.084 -1.787
H -2.629 -0.614 -3.009
H -0.542 -2.932 -1.668
H 3.396 -0.689 -0.269
H 0.985 -3.425 -0.938
C 0.501 3.020 0.962
C -1.766 -0.395 -2.379
C -2.024 -0.863 -0.951
N 3.411 -1.328 1.730
H -0.480 3.500 0.998
H -2.284 -1.921 -0.930
C -0.833 -0.575 -0.027
SMILES: CC(C)[C@H]1CCCC[C@H]1[C@H](C)c1cn[nH]n1

39
C13H23N3
H 2.927 1.470 -0.639
C -1.136 -0.661 -1.104
H -0.533 -3.652 -0.612
C -0.272 2.784 -0.759
C -0.813 -0.091 0.296
H 0.692 1.131 -1.703
C 2.173 2.255 -0.709
C 0.044 -3.016 -1.259
H -0.092 3.458 -1.597
H 2.369 2.831 -1.614
C 0.766 1.665 -0.754
H -1.098 0.168 -1.811
C -0.119 -1.655 -1.573
C -2.544 -1.252 -1.177
C -0.901 -1.154 1.394
H -0.220 3.377 0.155
H 1.721 1.710 1.822
H -0.135 -1.915 1.218
H -2.638 -2.162 -0.588
H -1.593 0.652 0.505
H 1.452 -0.563 2.734
C 0.750 1.220 1.762
H 2.320 -2.501 -3.204
H -1.498 0.153 2.992
H -0.007 1.991 1.940
N 1.526 -2.447 -2.593
H 2.303 2.927 0.140
N 0.846 -1.322 -2.435
C 0.644 0.165 2.856
H -0.751 -1.339 3.538
H 0.776 0.625 3.837
H -2.798 -1.498 -2.207
H -3.276 -0.534 -0.806
N 1.096 -3.497 -1.919
H 1.321 -0.142 0.223
H -1.290 2.404 -0.854
H -1.868 -1.657 1.357
C 0.549 0.627 0.364
C -0.693 -0.556 2.780
SMILES: CC(C)[C@H]1CCCC[C@@H]1[C@H](C)c1cn[nH]n1

39
C13H23N3
H 1.064 1.519 0.326
H 0.728 3.625 -0.887
H -1.431 -4.933 -1.132
H 2.345 0.330 -1.107
C 1.237 -3.579 -0.602
H -1.935 0.304 -1.666
H -2.553 1.780 -0.923
H -0.889 1.731 3.486
H 2.589 -1.218 -1.914
C -0.283 1.310 2.682
C -0.291 -0.211 2.748
C 0.662 -1.025 -0.946
C -0.035 -0.320 0.239
C -0.252 3.308 -1.249
H -2.040 1.791 -2.605
N -0.670 -4.293 -0.995
H 1.550 -0.504 1.692
C -0.789 1.802 1.331
H 0.294 1.387 -1.942
H -1.089 -0.616 0.189
N 0.537 -4.713 -0.668
C -0.400 1.790 -1.199
C 0.020 1.217 0.168
H 0.740 1.670 2.833
H -1.323 -0.570 2.696
C 2.158 -0.741 -1.033
N -0.823 -2.988 -1.153
H -1.012 3.804 -0.646
C -1.811 1.386 -1.619
C 0.394 -2.498 -0.903
H -0.749 2.891 1.304
H 2.690 -1.111 -0.158
H 0.194 -0.664 -1.864
H 0.474 -1.892 1.634
H 2.282 -3.594 -0.351
H -1.840 1.518 1.219
H -0.364 3.665 -2.273
H 0.118 -0.555 3.699
C 0.502 -0.801 1.589
SMILES: CC(C)[C@H]1CCCC[C@@H]1[C@@H](C)c1cn[nH]n1